Bond strengths of O=C(C=CCF)CS, calculated (isolated molecules, 298.15 K, machine-learned potential, ±1.9 kJ/mol)

bond  radicals formed         bond dissociation enthalpy (kJ/mol)
C-S   [CH2]C(=O)C=CCF + [SH]  283.2
C-C   O=[C]C=CCF + [CH2]S     322.1
C-H   O=C([CH]S)C=CCF + [H]   336.1
C-H   O=C(C=C[CH]F)CS + [H]   339.1
S-H   O=C(C=CCF)C[S] + [H]    366.3
C-F   [CH2]C=CC(=O)CS + [F]   394.5
C-C   O=[C]CS + [CH]=CCF      406.8
C-C   [CH]=CC(=O)CS + [CH2]F  429.4
C-H   O=C(C=[C]CF)CS + [H]    461.1
C-H   O=C([C]=CCF)CS + [H]    469.0